Bond dissociation enthalpies, calculated (gas phase, 298.15 K, ±0.5 kcal/mol):

COCN=CCCN

bond: radicals formed | bond dissociation enthalpy (kcal/mol)
C-O: [CH3] + NCCC=NC[O] | 82.5
C-O: C[O] + [CH2]N=CCCN | 76.8
C-N: [CH2]OC + [N]=CCCN | 74.6
C-C: [CH]=NCOC + [CH2]CN | 92.5
C-C: [CH2]C=NCOC + [CH2]N | 72.7
C-N: [CH2]CC=NCOC + [NH2] | 87.0
C-H: [CH2]OCN=CCCN + [H] | 96.1
C-H: CO[CH]N=CCCN + [H] | 82.9
C-H: COCN=[C]CCN + [H] | 97.7
C-H: COCN=C[CH]CN + [H] | 89.9
C-H: COCN=CC[CH]N + [H] | 92.3
N-H: COCN=CCC[NH] + [H] | 101.1

COCN=CCN

C-O: [CH3] + NCC=NC[O] | 82.4
C-O: C[O] + [CH2]N=CCN | 77.0
C-N: [CH2]OC + [N]=CCN | 74.7
C-C: [CH]=NCOC + [CH2]N | 84.1
C-N: [CH2]C=NCOC + [NH2] | 75.2
C-H: [CH2]OCN=CCN + [H] | 96.5
C-H: CO[CH]N=CCN + [H] | 81.7
C-H: COCN=[C]CN + [H] | 97.6
C-H: COCN=C[CH]N + [H] | 75.6
N-H: COCN=CC[NH] + [H] | 100.0

COCN=CCSC

C-O: [CH3] + CSCC=NC[O] | 83.0
C-O: C[O] + [CH2]N=CCSC | 76.4
C-N: [CH2]OC + CSCC=[N] | 75.0
C-C: [CH]=NCOC + [CH2]SC | 84.4
C-S: [CH2]C=NCOC + C[S] | 63.2
C-S: COCN=CC[S] + [CH3] | 74.9
C-H: [CH2]OCN=CCSC + [H] | 97.0
C-H: CO[CH]N=CCSC + [H] | 79.0
C-H: COCN=[C]CSC + [H] | 99.0
C-H: COCN=C[CH]SC + [H] | 84.2
C-H: [CH2]SCC=NCOC + [H] | 93.9

CS(=O)(=O)CC=NCF

C-S: [CH3] + O=[S](=O)CC=NCF | 73.1
C-S: C[S](=O)=O + [CH2]C=NCF | 60.1
C-C: [CH2]S(C)(=O)=O + [CH]=NCF | 95.1
C-N: CS(=O)(=O)CC=[N] + [CH2]F | 81.9
C-F: [CH2]N=CCS(C)(=O)=O + [F] | 103.1
C-H: [CH2]S(=O)(=O)CC=NCF + [H] | 104.5
C-H: CS(=O)(=O)[CH]C=NCF + [H] | 92.9
C-H: CS(=O)(=O)C[C]=NCF + [H] | 100.9
C-H: CS(=O)(=O)CC=N[CH]F + [H] | 84.4